One bond to hydrogen stretched or pressed: calculated positions (Å) and forces (eV/Å, ±0.009); atoms in the order of the SMILES, hydrogens last

molecule,bond,relaxed length (Å),length (Å),"force on H, away from its neighbour (eV/Å)",energy above the relaxed shape (eV)
Nc1ccc(/C=N/C(=O)CC2CCC2)cc1,C6–H21,1.09,1.21,-2.55,0.15

Nc1ccc(/C=N/C(=O)CC2CCC2)cc1:

N1: at (1.89, -6.12, -1.14); force (0.02, 0.01, 0.02)
C2: at (1.58, -4.77, -1.10); force (0.00, -0.02, 0.00)
C3: at (1.92, -4.00, 0.03); force (0.01, -0.01, -0.02)
C4: at (1.57, -2.67, 0.10); force (0.00, 0.02, 0.03)
C5: at (0.85, -2.06, -0.94); force (-0.07, -0.01, -0.14)
C6: at (0.47, -0.66, -0.89); force (-1.12, 0.92, -1.69)
N7: at (0.74, 0.10, 0.10); force (-0.10, -0.05, -0.28)
C8: at (0.35, 1.46, -0.06); force (0.01, 0.05, 0.00)
O9: at (0.46, 2.06, -1.10); force (-0.01, -0.02, 0.05)
C10: at (-0.17, 2.07, 1.22); force (0.01, -0.02, 0.00)
C11: at (-0.77, 3.44, 1.01); force (-0.02, 0.03, 0.01)
C12: at (-1.47, 4.13, 2.21); force (-0.01, -0.02, 0.00)
C13: at (-2.51, 4.68, 1.22); force (-0.02, 0.00, 0.01)
C14: at (-2.10, 3.56, 0.23); force (-0.01, -0.01, 0.01)
C15: at (0.51, -2.83, -2.05); force (0.01, -0.02, -0.01)
C16: at (0.86, -4.17, -2.14); force (0.01, 0.04, 0.03)
H17: at (2.67, -6.40, -0.57); force (-0.02, 0.01, -0.01)
H18: at (1.93, -6.52, -2.06); force (0.00, 0.00, 0.00)
H19: at (2.48, -4.46, 0.83); force (0.00, 0.00, 0.00)
H20: at (1.83, -2.08, 0.96); force (0.00, 0.00, 0.01)
H21: at (-0.12, -0.23, -1.85); force (1.27, -0.91, 2.02)
H22: at (0.67, 2.10, 1.92); force (0.00, 0.00, 0.00)
H23: at (-0.90, 1.38, 1.65); force (0.01, 0.01, -0.01)
H24: at (-0.03, 4.11, 0.57); force (0.00, -0.01, 0.00)
H25: at (-0.89, 4.83, 2.80); force (0.00, 0.00, 0.00)
H26: at (-1.91, 3.38, 2.87); force (0.01, 0.01, -0.01)
H27: at (-2.22, 5.66, 0.84); force (0.00, -0.01, 0.00)
H28: at (-3.55, 4.72, 1.54); force (0.02, 0.00, 0.00)
H29: at (-2.04, 3.79, -0.83); force (0.00, 0.00, 0.00)
H30: at (-2.71, 2.67, 0.38); force (0.01, 0.01, -0.01)
H31: at (-0.04, -2.37, -2.86); force (0.01, 0.00, 0.02)
H32: at (0.59, -4.75, -3.00); force (-0.01, -0.01, -0.01)